Conformers (calculated, gas phase, atoms numbered as in the SMILES, hydrogens last, from a machine-learned potential, ±0.1 kcal/mol)

**Nc1ccc(C[C@H](CO)N=O)cc1**

conformer: shape | relative energy (kcal/mol)
1: H14-N1-C2-C3 156°; C4-C5-C6-C7 90°; C5-C6-C7-C8 -65°; C6-C7-C8-O9 -49°; C7-C8-O9-H23 -72°; hydrogen bond O9-H···O11 2.27 Å | 0.00
2: H14-N1-C2-C3 26°; C4-C5-C6-C7 79°; C5-C6-C7-C8 54°; C6-C7-C8-O9 167°; C7-C8-O9-H23 74°; hydrogen bond O9-H···O11 2.28 Å | 1.07
3: H14-N1-C2-C3 -157°; C4-C5-C6-C7 -78°; C5-C6-C7-C8 -62°; C6-C7-C8-O9 -178°; C7-C8-O9-H23 71° | 1.47
4: H14-N1-C2-C3 -155°; C4-C5-C6-C7 -80°; C5-C6-C7-C8 -61°; C6-C7-C8-O9 -55°; C7-C8-O9-H23 -171° | 1.48
5: H14-N1-C2-C3 27°; C4-C5-C6-C7 -95°; C5-C6-C7-C8 -175°; C6-C7-C8-O9 178°; C7-C8-O9-H23 72° | 1.74

**CCOc1cccc(/N=N/c2ccc(OCBr)cc2C)c1CO**

1: C1-C2-O3-C4 179°; C2-O3-C4-C5 3°; C7-C8-N9-N10 7°; N9-N10-C11-C12 -14°; C13-C14-O15-C16 5°; hydrogen bond O23-H···N9 2.12 Å | 0.00
2: C1-C2-O3-C4 180°; C2-O3-C4-C5 1°; C7-C8-N9-N10 -146°; N9-N10-C11-C12 10°; C13-C14-O15-C16 176°; hydrogen bond O23-H···N10 2.09 Å | 0.01
3: C1-C2-O3-C4 179°; C2-O3-C4-C5 1°; C7-C8-N9-N10 -23°; N9-N10-C11-C12 -11°; C13-C14-O15-C16 -176° | 3.07
4: C1-C2-O3-C4 -177°; C2-O3-C4-C5 -82°; C7-C8-N9-N10 -6°; N9-N10-C11-C12 -17°; C13-C14-O15-C16 -5° | 4.40

**Nc1ccc([C@H](Br)CCCl)cc1**

1: H13-N1-C2-C3 -157°; C4-C5-C6-Br7 63°; C5-C6-C8-C9 -58°; C6-C8-C9-Cl10 -63° | 0.00
2: H13-N1-C2-C3 -26°; C4-C5-C6-Br7 72°; C5-C6-C8-C9 -174°; C6-C8-C9-Cl10 62° | 0.22
3: H13-N1-C2-C3 157°; C4-C5-C6-Br7 -110°; C5-C6-C8-C9 -60°; C6-C8-C9-Cl10 -178° | 1.16
4: H13-N1-C2-C3 27°; C4-C5-C6-Br7 76°; C5-C6-C8-C9 -173°; C6-C8-C9-Cl10 178° | 1.34
5: H13-N1-C2-C3 157°; C4-C5-C6-Br7 43°; C5-C6-C8-C9 59°; C6-C8-C9-Cl10 178° | 2.22